# Calculated acidities of Cc1nc(SC2(C(N)=O)CCC(OC(F)(F)F)C(O)S2)cs1 (isolated molecules, 298.15 K, machine-learned potential, ±0.7 kcal/mol)

ion formed: atom; deprotonation enthalpy (kcal/mol)
Cc1nc(SC2(C([NH-])=O)CCC(OC(F)(F)F)C(O)S2)cs1: N; 337.0